**Calculated bond strengths (isolated molecules, 298.15 K, from a machine-learned potential, ±0.5 kcal/mol)**

**N#CCCC(O)(O)[SiH3]**

| bond | radicals formed | bond dissociation enthalpy (kcal/mol) |
| --- | --- | --- |
| C-Si | N#CCC[C](O)O + [SiH3] | 76.0 |
| C-C | [CH2]CC#N + O[C](O)[SiH3] | 82.7 |
| C-C | [CH2]C#N + [CH2]C(O)(O)[SiH3] | 82.7 |
| C-O | N#CCC[C](O)[SiH3] + hydroxyl radical ([OH]) | 90.8 |
| Si-H | N#CCCC(O)(O)[SiH2] + hydrogen atom ([H]) | 92.6 |
| C-H | N#C[CH]CC(O)(O)[SiH3] + hydrogen atom ([H]) | 93.3 |
| O-H | N#CCCC([O])(O)[SiH3] + hydrogen atom ([H]) | 93.8 |
| C-H | N#CC[CH]C(O)(O)[SiH3] + hydrogen atom ([H]) | 99.6 |
| C-C | [C]#N + [CH2]CC(O)(O)[SiH3] | 120.6 |

**N#CCCC(O)(O)c1ccc(N)cc1**

| bond | radicals formed | bond dissociation enthalpy (kcal/mol) |
| --- | --- | --- |
| C-C | [CH2]CC#N + Nc1ccc([C](O)O)cc1 | 82.1 |
| C-C | [CH2]C#N + [CH2]C(O)(O)c1ccc(N)cc1 | 85.3 |
| C-O | N#CCC[C](O)c1ccc(N)cc1 + hydroxyl radical ([OH]) | 90.2 |
| N-H | N#CCCC(O)(O)c1ccc([NH])cc1 + hydrogen atom ([H]) | 91.3 |
| C-H | N#C[CH]CC(O)(O)c1ccc(N)cc1 + hydrogen atom ([H]) | 93.1 |
| C-H | N#CC[CH]C(O)(O)c1ccc(N)cc1 + hydrogen atom ([H]) | 101.7 |
| C-C | N#CCC[C](O)O + Nc1cc[c]cc1 | 102.9 |
| C-N | N#CCCC(O)(O)c1cc[c]cc1 + amino radical ([NH2]) | 104.7 |
| O-H | N#CCCC([O])(O)c1ccc(N)cc1 + hydrogen atom ([H]) | 106.4 |
| C-H | N#CCCC(O)(O)c1[c]cc(N)cc1 + hydrogen atom ([H]) | 112.8 |
| C-H | N#CCCC(O)(O)c1c[c]c(N)cc1 + hydrogen atom ([H]) | 113.2 |
| C-C | [C]#N + [CH2]CC(O)(O)c1ccc(N)cc1 | 121.0 |